## Reaction enthalpies from bond strengths, computed (isolated molecules, 298.15 K, bond dissociation enthalpies in kJ/mol, from a machine-learned potential, ±2 kJ/mol)

CC(=O)NC=CC1CC1 + CCl (chloromethane) -> CC=CNC(C)=O + ClC1CC1 (chlorocyclopropane): ΔH 5.7 kJ/mol
  broken: C-C in CC(=O)NC=CC1CC1 467.4, C-Cl in CCl (chloromethane) 349.7
  formed: C-C in CC=CNC(C)=O 427.6, C-Cl in ClC1CC1 (chlorocyclopropane) 383.8

N#CCC=Cc1cccc(-c2ccccc2)c1 + N (ammonia) -> N#CCN + C=Cc1cccc(-c2ccccc2)c1: ΔH 52.4 kJ/mol
  broken: C-C in N#CCC=Cc1cccc(-c2ccccc2)c1 397.8, N-H in N (ammonia) 448.6
  formed: C-N in N#CCN 325.7, C-H in C=Cc1cccc(-c2ccccc2)c1 468.3

C#CC1CCCC(NC(C)=O)O1 + ClCl (chlorine) -> C#CCl (chloroacetylene) + CC(=O)NC1CCCC(Cl)O1: ΔH -68.8 kJ/mol
  broken: C-C in C#CC1CCCC(NC(C)=O)O1 505.4, Cl-Cl in ClCl (chlorine) 242.0
  formed: C-Cl in C#CCl (chloroacetylene) 458.6, C-Cl in CC(=O)NC1CCCC(Cl)O1 357.6